Computed conformers (gas phase, atoms numbered as in the SMILES, hydrogens last, ±0.4 kJ/mol)

**CCc1cc(C(C)=O)ccn1**

conformer: shape, energy above the lowest (kJ/mol)
- 1: C1-C2-C3-C4 -107°; C4-C5-C6-C7 -180°, 0.00
- 2: C1-C2-C3-C4 -109°; C4-C5-C6-C7 1°, 0.32

**C[Si](C)(C)/C=C/C(=O)Cc1ccc(Cl)cc1**

- 1: C1-Si2-C5-C6 -125°; C5-C6-C7-O8 177°; C6-C7-C9-C10 76°; C7-C9-C10-C11 -129°, 0.00
- 2: C1-Si2-C5-C6 -2°; C5-C6-C7-O8 180°; C6-C7-C9-C10 -77°; C7-C9-C10-C11 -55°, 0.04
- 3: C1-Si2-C5-C6 6°; C5-C6-C7-O8 -176°; C6-C7-C9-C10 -77°; C7-C9-C10-C11 -51°, 0.10
- 4: C1-Si2-C5-C6 120°; C5-C6-C7-O8 0°; C6-C7-C9-C10 -66°; C7-C9-C10-C11 116°, 1.15
- 5: C1-Si2-C5-C6 1°; C5-C6-C7-O8 2°; C6-C7-C9-C10 -61°; C7-C9-C10-C11 114°, 1.24

**C[Si](C)(C)/C=C\C(=O)Cc1ccc(Cl)cc1**

- 1: C1-Si2-C5-C6 178°; C5-C6-C7-O8 2°; C6-C7-C9-C10 66°; C7-C9-C10-C11 -115°, 0.00
- 2: C1-Si2-C5-C6 -175°; C5-C6-C7-O8 -5°; C6-C7-C9-C10 -65°; C7-C9-C10-C11 -63°, 0.07
- 3: C1-Si2-C5-C6 -66°; C5-C6-C7-O8 4°; C6-C7-C9-C10 -69°; C7-C9-C10-C11 118°, 0.12
- 4: C1-Si2-C5-C6 65°; C5-C6-C7-O8 -3°; C6-C7-C9-C10 68°; C7-C9-C10-C11 -113°, 0.13
- 5: C1-Si2-C5-C6 170°; C5-C6-C7-O8 13°; C6-C7-C9-C10 67°; C7-C9-C10-C11 -117°, 0.30